## Tautomers (calculated, isolated molecules, 298.15 K, ±2 kJ/mol)

tautomer A: tautomer B; ΔH (A to B) (kJ/mol); ΔG (A to B) (kJ/mol); B at equilibrium (%)
- CC(=O)NC(Cl)CCC(C)(C)C: C=C(O)NC(Cl)CCC(C)(C)C; 94; 98; <1
- CC(=O)NC(Cl)CCC(C)(C)C: CC(O)=NC(Cl)CCC(C)(C)C; 50; 54; <1